**Acidities, calculated (isolated molecules, 298.15 K, ±0.02 eV)**

CN(C=CC1CC1)CCN:

ion formed	atom	deprotonation enthalpy (eV)
CN(C=CC1CC1)CC[NH-]	N	16.916

C#CC1CCCC(C2CC2)C1:

ion formed	atom	deprotonation enthalpy (eV)
[C-]#CC1CCCC(C2CC2)C1	C	16.390

COC(=O)c1csc(NC(C)=O)n1:

ion formed	atom	deprotonation enthalpy (eV)
COC(=O)c1csc([N-]C(C)=O)n1	N	14.490
[CH2-]C(=O)Nc1nc(C(=O)OC)cs1	C	15.403

CC(C)n1nnc(C(=O)O)n1:

ion formed	atom	deprotonation enthalpy (eV)
CC(C)n1nnc(C(=O)[O-])n1	O	14.638

CC(=O)Nc1ccc2nc(S)[nH]c2c1:

ion formed	atom	deprotonation enthalpy (eV)
CC(=O)Nc1ccc2nc([S-])[nH]c2c1	S	14.021
CC(=O)Nc1ccc2nc(S)[n-]c2c1	N	14.284
CC(=O)[N-]c1ccc2nc(S)[nH]c2c1	N	14.984
[CH2-]C(=O)Nc1ccc2nc(S)[nH]c2c1	C	15.849